Isomers, calculated (gas phase, 298.15 K)

C5H11NO2S (±0.19 kcal/mol)

isomer: enthalpy above the lowest of these (kcal/mol)
C[S@@](=O)[C@H](C=O)CCN: 0.0
C[S@@](=O)[C@@H](C=O)CCN: 0.2

C6H7NO3S (±0.5 kcal/mol)

CSc1nc(OC(C)=O)co1: 0.0
CS(=O)(=O)c1ncccc1O: 0.8
CSc1coc(OC(C)=O)n1: 1.8

C10H18FNO4S (±0.7 kcal/mol)

C[C@@H](CF)[C@]1(C=O)CC[C@@H](OCS(N)(=O)=O)C1: 0.0
C[C@@H]1CS[C@H](F)[C@@](N)(O[C@H]2COCO2)[C@H]1CO: 2.6

C3H6N3PS (±0.4 kcal/mol)

CP(C)c1nnsn1: 0.0
CP(C)c1nnns1: 11.6

C8H14O5S (±0.2 kcal/mol)

C[C@@H](C[S@](C)=O)OC(=O)CCC(=O)O: 0.0
C[C@@H](C[S@@](C)=O)OC(=O)CCC(=O)O: 2.2

C6H8N2O2 (±0.5 kcal/mol)

N#CCC/C(O)=C/C(N)=O: 0.0
CC(=O)NC=C=CC(N)=O: 22.8
N#C/C=C/C(=O)OCCN: 26.9

C11H12OS (±0.6 kcal/mol)

CC(=O)CC(=S)c1ccc(C)cc1: 0.0
CSC/C=C/c1cccc(C=O)c1: 9.1
Cc1ccc(C(=S)C[C@@H]2CO2)cc1: 29.4
Cc1ccc(CC(=S)[C@@H]2CO2)cc1: 31.1
Cc1ccc(C=C=C[S@@](C)=O)cc1: 45.2
C=C/C=C/S[C@@H](C=C)c1ccco1: 50.4

C9H15BN3O3P (±0.3 kcal/mol)

CCC(=O)[C@@H](C)[P@](CB(O)O)c1cnncn1: 0.0
CCC(=O)[C@@H](C)[P@@](CB(O)O)c1cnncn1: 1.2